Tautomeric equilibria, calculated (isolated molecules, 298.15 K, ±1.6 kJ/mol):

tautomer A: tautomer B, ΔH (A to B) (kJ/mol), ΔG (A to B) (kJ/mol)
O=C(S)C(=O)[N+](=O)[O-]: O=C(C(O)=S)[N+](=O)[O-], 18, 19
O=C([SiH3])C(=O)Cc1ccccc1: O=C([SiH3])C(O)=Cc1ccccc1, -10, -8
O=CC(=O)C(=O)CCO: O=CC(=O)C(O)=CCO, 4, 7
O=CC(=O)C1CC1: O=CC(O)=C1CC1, 59, 60